Geometry of C#C[C@H]1CCC[C@H](F)[C@@H]1/C=C\C=N/O, C11H14FNO (calculated, gas phase, Å, at the energy minimum)

28
C#C[C@H]1CCC[C@H](F)[C@@H]1/C=C\C=N/O C11H14FNO
O 3.37 -1.50 -3.30
H -2.71 0.28 2.21
H -0.47 -0.95 1.82
C 0.25 -1.37 -0.78
H -0.35 2.08 1.49
H 4.13 -1.33 -3.86
C -0.08 -0.05 1.34
H -2.23 1.94 -0.31
H -0.56 1.22 3.01
C -2.58 1.04 0.21
C 1.36 0.01 1.58
C -2.28 1.14 1.70
H -2.75 2.03 2.11
F -2.42 -1.31 0.15
C -1.88 -0.15 -0.42
H -3.65 0.95 0.02
C 1.33 -1.42 -1.57
C 2.55 0.11 1.75
H -0.25 -2.30 -0.55
C -0.78 1.18 1.94
C -0.37 -0.15 -0.17
H 0.02 0.75 -0.65
H 1.93 0.71 -1.49
H -2.08 -0.21 -1.49
H 1.66 -2.37 -1.96
N 3.12 -0.24 -2.75
H 3.60 0.17 1.90
C 2.13 -0.26 -1.93

Rotational constants (GHz): 1.146, 0.395, 0.332